# (AlN)5 clusters (from a machine-learned potential, ±0.5 kcal/mol), calculated

{"isomer": "A", "shape": "compact", "neighbours per atom": "2.2", "relative energy (kcal/mol)": "0"}
{"isomer": "B", "shape": "flat", "neighbours per atom": "2.2", "relative energy (kcal/mol)": "12"}
{"isomer": "C", "shape": "flat", "neighbours per atom": "2.0", "relative energy (kcal/mol)": "31"}
{"isomer": "D", "shape": "flat", "neighbours per atom": "2.0", "relative energy (kcal/mol)": "36"}
{"isomer": "E", "shape": "long", "neighbours per atom": "2.2", "relative energy (kcal/mol)": "40"}
{"isomer": "F", "shape": "flat", "neighbours per atom": "2.0", "relative energy (kcal/mol)": "41"}
{"isomer": "G", "shape": "flat", "neighbours per atom": "2.0", "relative energy (kcal/mol)": "46"}

Isomer A (Å):
atom,x,y,z
N,1.877,0.255,-3.151
Al,2.450,-1.755,1.470
Al,0.145,0.057,-0.198
N,1.512,-0.350,0.908
Al,1.327,1.423,1.457
N,-0.010,1.847,0.344
Al,-1.674,1.694,-0.298
N,-1.524,-0.076,-0.867
Al,-2.647,-1.288,-1.532
N,1.325,0.147,-2.210

Neighbours:
Al: 2 with 1 N, 2 with 2 N, 1 with 4 N
N: 3 with 3 Al, 1 with 1 N, 1 with 1 Al and 1 N

Isomer B (Å):
atom,x,y,z
Al,-1.670,-1.772,0.831
N,-0.745,2.020,1.799
N,2.117,0.906,2.815
Al,-0.923,3.783,2.031
N,3.185,1.059,3.255
Al,-4.663,-0.420,-0.072
N,-2.981,-0.462,0.526
Al,-1.738,0.646,1.183
Al,0.506,0.700,2.076
N,-0.434,-0.666,1.480

Neighbours:
Al: 2 with 1 N, 2 with 3 N, 1 with 2 N
N: 3 with 3 Al, 1 with 1 Al and 1 N, 1 with 1 N

Isomer C (Å):
atom,x,y,z
Al,2.245,0.177,0.963
N,2.129,1.866,1.216
Al,0.557,2.484,0.936
N,-1.059,2.953,0.620
Al,-2.064,1.648,0.154
N,-2.945,0.251,-0.297
Al,-1.998,-1.175,-0.296
N,-0.929,-2.512,-0.251
Al,0.665,-2.086,0.205
N,2.208,-1.509,0.672

Neighbours:
Al: 5 with 2 N
N: 5 with 2 Al